**Calculated conformers (gas phase, atoms numbered as in the SMILES, hydrogens last, ±0.1 kcal/mol)**

**C=CN1C[C@@H]1SC**

conformer: shape, ΔE (kcal/mol)
1: C1-C2-N3-C4 -43°; C4-C5-S6-C7 -155°, 0.00
2: C1-C2-N3-C4 150°; C4-C5-S6-C7 -139°, 1.50
3: C1-C2-N3-C4 -153°; C4-C5-S6-C7 -152°, 1.79
4: C1-C2-N3-C4 132°; C4-C5-S6-C7 95°, 2.95
5: C1-C2-N3-C4 148°; C4-C5-S6-C7 89°, 3.05

16
C=CN1C[C@@H]1SC conformer 1, 0.00 kcal/mol
C -0.04 -0.32 2.50
C 0.31 0.30 1.37
N -0.58 0.92 0.48
C -1.83 0.26 0.15
C -0.76 0.40 -0.88
S 0.04 -1.07 -1.44
C 1.61 -0.37 -1.98
H -1.08 -0.44 2.78
H 0.72 -0.70 3.17
H 1.35 0.43 1.11
H -2.70 0.88 0.10
H -1.97 -0.74 0.55
H -0.85 1.18 -1.63
H 2.18 -1.17 -2.42
H 1.44 0.41 -2.73
H 2.16 0.05 -1.14

16
C=CN1C[C@@H]1SC conformer 2, 1.50 kcal/mol
C -2.02 0.45 1.51
C -1.27 -0.45 0.88
N 0.13 -0.30 0.77
C 0.87 -1.57 0.71
C 0.68 -0.78 -0.52
S 2.02 0.14 -1.21
C 1.10 1.62 -1.65
H -3.09 0.32 1.58
H -1.56 1.32 1.96
H -1.72 -1.33 0.42
H 0.30 -2.49 0.81
H 1.83 -1.55 1.20
H -0.06 -1.14 -1.23
H 1.81 2.33 -2.06
H 0.64 2.04 -0.76
H 0.34 1.40 -2.40

16
C=CN1C[C@@H]1SC conformer 3, 1.79 kcal/mol
C 0.14 -2.45 0.31
C -0.41 -1.25 0.50
N 0.33 -0.21 1.14
C -0.48 0.80 1.83
C 0.21 1.15 0.57
S -0.78 1.52 -0.85
C 0.38 1.03 -2.13
H 1.15 -2.65 0.63
H -0.42 -3.23 -0.17
H -1.42 -1.03 0.18
H -1.56 0.68 1.78
H -0.09 1.13 2.78
H 1.14 1.70 0.62
H -0.09 1.23 -3.09
H 0.61 -0.03 -2.05
H 1.30 1.61 -2.06

16
C=CN1C[C@@H]1SC conformer 4, 2.95 kcal/mol
C -1.08 -2.24 0.90
C 0.11 -1.70 1.18
N 0.95 -1.11 0.22
C 1.55 0.19 0.47
C 0.52 0.00 -0.59
S -1.11 0.71 -0.35
C -0.78 2.24 -1.25
H -1.50 -2.20 -0.09
H -1.64 -2.73 1.68
H 0.54 -1.77 2.17
H 2.60 0.28 0.21
H 1.22 0.73 1.35
H 0.82 -0.05 -1.63
H -1.70 2.81 -1.24
H 0.01 2.81 -0.77
H -0.51 2.03 -2.28

**C#Cc1cc(C(=O)O)nc(C#N)n1**

1: C4-C5-C6-O7 0°; C5-C6-O8-H16 0°; hydrogen bond O8-H···N9 2.04 Å, 0.00
2: C4-C5-C6-O7 0°; C5-C6-O8-H16 180°, 2.12
3: C4-C5-C6-O7 -180°; C5-C6-O8-H16 -180°, 3.52

16
C#Cc1cc(C(=O)O)nc(C#N)n1 conformer 1, 0.00 kcal/mol
C -1.80 -0.71 -3.41
C -1.34 -0.56 -2.31
C -0.76 -0.35 -1.02
C 0.41 0.40 -0.87
C 0.89 0.53 0.42
C 2.15 1.32 0.68
O 2.76 1.86 -0.20
O 2.50 1.37 1.96
N 0.30 -0.01 1.48
C -0.81 -0.71 1.22
C -1.47 -1.31 2.36
N -1.99 -1.78 3.28
N -1.38 -0.91 0.03
H -2.22 -0.85 -4.38
H 0.92 0.85 -1.71
H 1.85 0.86 2.47

16
C#Cc1cc(C(=O)O)nc(C#N)n1 conformer 2, 2.12 kcal/mol
C -2.32 -2.55 -1.91
C -1.50 -1.80 -1.44
C -0.55 -0.91 -0.85
C -0.87 -0.19 0.30
C 0.12 0.66 0.80
C -0.19 1.45 2.04
O -1.24 1.37 2.61
O 0.82 2.23 2.42
N 1.31 0.79 0.22
C 1.50 0.05 -0.87
C 2.79 0.18 -1.51
N 3.82 0.29 -2.02
N 0.64 -0.79 -1.45
H -3.04 -3.21 -2.33
H -1.82 -0.27 0.79
H 0.53 2.69 3.21

16
C#Cc1cc(C(=O)O)nc(C#N)n1 conformer 3, 3.52 kcal/mol
C -0.22 0.42 3.80
C -0.28 0.43 2.60
C -0.33 0.42 1.17
C 0.46 -0.49 0.44
C 0.35 -0.44 -0.94
C 1.14 -1.36 -1.83
O 1.10 -1.36 -3.02
O 1.92 -2.19 -1.10
N -0.45 0.43 -1.57
C -1.14 1.23 -0.77
C -2.02 2.18 -1.44
N -2.72 2.93 -1.96
N -1.14 1.29 0.56
H -0.18 0.43 4.86
H 1.11 -1.19 0.94
H 2.39 -2.74 -1.73

**COC(=O)COC(=O)[C@@H](N)C1CC1**

1: C1-O2-C3-O4 0°; O2-C3-C5-O6 174°; C3-C5-O6-C7 -72°; C5-O6-C7-O8 -6°; O6-C7-C9-N10 148°, 0.00
2: C1-O2-C3-O4 1°; O2-C3-C5-O6 175°; C3-C5-O6-C7 -71°; C5-O6-C7-O8 -7°; O6-C7-C9-N10 157°, 0.44
3: C1-O2-C3-O4 3°; O2-C3-C5-O6 15°; C3-C5-O6-C7 70°; C5-O6-C7-O8 0°; O6-C7-C9-N10 150°, 1.18
4: C1-O2-C3-O4 1°; O2-C3-C5-O6 175°; C3-C5-O6-C7 -72°; C5-O6-C7-O8 -7°; O6-C7-C9-N10 -30°, 1.49
5: C1-O2-C3-O4 2°; O2-C3-C5-O6 13°; C3-C5-O6-C7 71°; C5-O6-C7-O8 0°; O6-C7-C9-N10 145°, 1.52

**CO/N=C\[C@@]1(OC(F)(F)F)[C@@](C)(CC(C)(C)C)[C@]1(C=O)C(F)(F)F**

1: C1-O2-N3-C4 179°; N3-C4-C5-O6 -65°; C4-C5-O6-C7 -56°; C5-O6-C7-F8 -158°; C5-C11-C13-C14 159°, 0.00
2: C1-O2-N3-C4 179°; N3-C4-C5-O6 68°; C4-C5-O6-C7 58°; C5-O6-C7-F8 -86°; C5-C11-C13-C14 157°, 0.22
3: C1-O2-N3-C4 175°; N3-C4-C5-O6 93°; C4-C5-O6-C7 -64°; C5-O6-C7-F8 -53°; C5-C11-C13-C14 159°, 1.82

**C[P@@](c1nnn[nH]1)[C@@](Cl)(C(=O)O[C@@]12CCCC[C@H]1CC2)S(N)(=O)=O**

1: C1-P2-C3-N4 -17°; C1-P2-C8-Cl9 -63°; P2-C8-C10-O11 6°; C8-C10-O12-C13 178°; C10-O12-C13-C14 76°; O12 on C13 axial; C20 on C13 equatorial; C19 on C18 equatorial; hydrogen bond N7-H···O24 1.97 Å, 0.00
2: C1-P2-C3-N4 9°; C1-P2-C8-Cl9 55°; P2-C8-C10-O11 22°; C8-C10-O12-C13 -178°; C10-O12-C13-C14 74°; O12 on C13 axial; C20 on C13 equatorial; C19 on C18 equatorial; hydrogen bond N7-H···O11 2.27 Å; hydrogen bond N22-H···N4 2.21 Å, 0.64
3: C1-P2-C3-N4 4°; C1-P2-C8-Cl9 65°; P2-C8-C10-O11 20°; C8-C10-O12-C13 178°; C10-O12-C13-C14 73°; O12 on C13 axial; C20 on C13 equatorial; C19 on C18 equatorial; hydrogen bond N7-H···O11 2.13 Å, 1.90
4: C1-P2-C3-N4 -33°; C1-P2-C8-Cl9 -64°; P2-C8-C10-O11 -119°; C8-C10-O12-C13 176°; C10-O12-C13-C14 79°; O12 on C13 axial; C20 on C13 equatorial; C19 on C18 equatorial; hydrogen bond N7-H···O23 1.96 Å, 2.69

**C[P@@](c1nnn[nH]1)[C@](Cl)(C(=O)O[C@@]12CCCC[C@H]1CC2)S(N)(=O)=O**

1: C1-P2-C3-N4 -4°; C1-P2-C8-Cl9 -44°; P2-C8-C10-O11 2°; C8-C10-O12-C13 178°; C10-O12-C13-C14 75°; O12 on C13 axial; C20 on C13 equatorial; C19 on C18 equatorial; hydrogen bond N7-H···O11 2.11 Å, 0.00
2: C1-P2-C3-N4 -123°; C1-P2-C8-Cl9 -155°; P2-C8-C10-O11 -12°; C8-C10-O12-C13 178°; C10-O12-C13-C14 75°; O12 on C13 axial; C20 on C13 equatorial; C19 on C18 equatorial; hydrogen bond N7-H···O23 1.90 Å, 1.02
3: C1-P2-C3-N4 -6°; C1-P2-C8-Cl9 -39°; P2-C8-C10-O11 -5°; C8-C10-O12-C13 178°; C10-O12-C13-C14 75°; O12 on C13 axial; C20 on C13 equatorial; C19 on C18 equatorial; hydrogen bond N7-H···O11 2.07 Å, 2.89
4: C1-P2-C3-N4 -5°; C1-P2-C8-Cl9 -35°; P2-C8-C10-O11 -9°; C8-C10-O12-C13 175°; C10-O12-C13-C14 75°; O12 on C13 axial; C20 on C13 equatorial; C19 on C18 equatorial; hydrogen bond N7-H···O11 2.07 Å, 4.24
5: C1-P2-C3-N4 8°; C1-P2-C8-Cl9 -165°; P2-C8-C10-O11 114°; C8-C10-O12-C13 -178°; C10-O12-C13-C14 72°; O12 on C13 axial; C20 on C13 equatorial; C19 on C18 equatorial, 4.46